Electron affinities of radicals, computed (isolated molecules, 298.15 K, from a machine-learned potential, ±2 kJ/mol):

radical: anion, electron affinity (kJ/mol)
- [CH2]C(=O)NCPCCl: [CH2-]C(=O)NCPCCl, 193.6
- CC(=O)[N]CPCCl: CC(=O)[N-]CPCCl, 289.5
- [O]B(O)C1=CC(C(F)(F)F)C1: [O-]B(O)C1=CC(C(F)(F)F)C1, 335.3
- N#CC1=Cc2cccc(Br)c2[N]1: N#Cc1cc2cccc(Br)c2[n-]1, 335.5